**Calculated geometry (gas phase, Å, at the energy minimum)**

37
C12H15N3O6S
H -2.809 -0.410 4.002
H 1.190 -2.388 -0.307
O -2.793 1.004 -0.440
N -2.677 0.697 -1.829
C -1.551 1.162 -0.010
C 2.255 -1.324 -2.673
S -0.666 -0.935 3.187
O -0.275 -1.467 4.459
H 4.111 -0.767 -3.582
N 2.640 0.546 -4.146
N -0.623 1.035 -0.903
C -1.386 0.733 -1.999
C 0.465 -2.750 -1.034
C -0.076 1.381 1.791
C -2.428 -0.928 3.126
C 0.484 2.784 1.789
O -1.435 1.402 1.276
O -0.866 0.514 -3.208
H -2.765 -0.462 2.207
H -0.404 -3.128 -0.509
C 1.346 0.861 -4.011
H 0.507 0.723 1.150
C 3.062 -0.523 -3.476
H -0.861 1.341 3.816
H 0.982 1.731 -4.541
H 0.516 3.166 0.771
H 0.902 -3.536 -1.650
O -0.175 -1.532 1.975
H -2.715 -1.977 3.158
H 2.677 -2.178 -2.168
C 0.908 -1.003 -2.554
H 1.499 2.776 2.184
O -0.008 -1.681 -1.846
H -0.128 3.444 2.401
C -0.174 0.785 3.177
C 0.467 0.135 -3.238
H 0.807 0.771 3.651
SMILES: COc1ccncc1Oc1noc(O[C@@H](C)CS(C)(=O)=O)n1